## Calculated geometry (gas phase, Å, at the energy minimum)

23
C7H11NO3S
S -0.704 1.858 -0.091
C 1.109 -1.630 0.578
C 1.756 -0.496 -0.193
H -2.894 1.155 0.675
H 1.342 0.884 -1.795
C -0.308 -1.292 1.044
H -1.172 0.343 -1.883
C -1.163 -0.814 -0.103
H -0.259 -0.495 1.788
H 2.721 -0.809 -0.591
H 1.727 -1.909 1.427
O -2.278 -1.240 -0.314
H 0.902 -0.791 -2.098
H 1.077 -2.486 -0.100
C -0.569 0.274 -0.977
O 2.079 0.485 1.927
N 2.146 0.653 0.722
H -2.963 1.930 -0.924
H -0.793 -2.155 1.492
O 2.554 1.665 0.175
C -2.497 1.957 0.058
H -2.706 2.913 0.531
C 0.892 0.000 -1.346

Structure: CS[C@H]1C[C@@H]([N+](=O)[O-])CCC1=O